# Conformers of CS(=O)(=O)C=C=Cc1ccc(Cl)cc1, calculated (gas phase, atoms numbered as in the SMILES, hydrogens last, machine-learned potential, ±0.4 kJ/mol)

| conformer | shape | ΔE (kJ/mol) |
| --- | --- | --- |
| 1 | C1-S2-C5-C6 8°; C6-C7-C8-C9 -4° | 0.0 |
| 2 | C1-S2-C5-C6 -106°; C6-C7-C8-C9 -177° | 0.2 |
| 3 | C1-S2-C5-C6 23°; C6-C7-C8-C9 171° | 0.7 |
| 4 | C1-S2-C5-C6 39°; C6-C7-C8-C9 -13° | 1.2 |
| 5 | C1-S2-C5-C6 49°; C6-C7-C8-C9 -4° | 2.2 |